Calculated reaction enthalpies from bond strengths (isolated molecules, 298.15 K, bond dissociation enthalpies in kJ/mol, ±2 kJ/mol):

OCC1COCO1 + OO -> OC(O)C1COCO1 + O
Broken: C-H in OCC1COCO1 399, O-O in OO 210
Formed: C-O in OC(O)C1COCO1 413, H-O in O 496
ΔH = 609 - 909 = -300 kJ/mol

OCCC1COCO1 + Br -> OCBr + CC1COCO1
Broken: C-C in OCCC1COCO1 372, Br-H in Br 365
Formed: C-Br in OCBr 287, C-H in CC1COCO1 430
ΔH = 737 - 717 = 20 kJ/mol

SC1COCO1 + ClCl -> Cl + SC1COC(Cl)O1
Broken: H-C in SC1COCO1 396, Cl-Cl in ClCl 242
Formed: H-Cl in Cl 431, C-Cl in SC1COC(Cl)O1 351
ΔH = 638 - 782 = -144 kJ/mol